# Proton affinities (calculated, isolated molecules, 298.15 K, machine-learned potential, ±2 kJ/mol)

## CNC(=O)C(N)c1ccc(F)cc1

ion formed: atom | proton affinity (kJ/mol)
- CNC(=O)C([NH3+])c1ccc(F)cc1: N | 940
- CNC(=[OH+])C(N)c1ccc(F)cc1: O | 932

## CNC(=O)C(N)c1ccc([N+](=O)[O-])cc1

- CNC(=O)C([NH3+])c1ccc([N+](=O)[O-])cc1: N | 914
- CNC(=[OH+])C(N)c1ccc([N+](=O)[O-])cc1: O | 908